Distorted molecules: computed positions (Å) and forces (kcal/mol/Å, ±0.2); atoms in the order of the SMILES, hydrogens last

## O=C(O)C[C@@H]1CC[C@H]1c1ccco1

Energy above the relaxed shape: 5.8 kcal/mol

atom	x (Å)	y (Å)	z (Å)	Fx (kcal/mol/Å)	Fy (kcal/mol/Å)	Fz (kcal/mol/Å)
O1	2.525	0.778	-1.324	-0.3	-0.2	-0.2
C2	1.718	-0.051	-1.657	0.0	-0.3	-0.1
O3	1.930	-1.375	-1.503	-0.5	0.4	-0.1
C4	0.359	0.234	-2.232	-1.3	-1.4	-2.3
C5	-0.714	-0.031	-1.185	6.2	18.3	0.4
C6	-2.114	0.587	-1.372	0.5	-1.3	1.9
C7	-2.152	0.843	0.151	11.9	14.8	-4.2
C8	-0.571	0.816	0.148	-57.9	-125.3	25.6
C9	0.086	0.083	1.288	3.6	18.9	-10.3
C10	1.252	0.334	1.938	-0.3	-2.7	2.0
C11	1.423	-0.722	2.890	0.9	-0.4	0.9
C12	0.349	-1.533	2.744	1.1	0.4	0.3
O13	-0.479	-1.063	1.772	-3.2	4.9	-6.1
H14	2.784	-1.462	-1.063	0.4	-0.1	0.2
H15	0.196	-0.392	-3.109	0.6	0.0	-0.8
H16	0.343	1.281	-2.528	0.1	-0.3	-0.2
H17	-0.792	-1.098	-0.979	1.7	2.0	5.5
H18	-2.891	-0.035	-1.808	0.0	-0.3	0.1
H19	-2.050	1.524	-1.926	0.0	0.1	-0.1
H20	-2.593	0.004	0.684	5.8	-0.4	1.7
H21	-2.590	1.773	0.505	-3.5	-0.5	-1.1
H22	-0.151	1.713	-0.011	34.2	73.0	-12.7
H23	1.912	1.160	1.743	0.3	0.4	-0.1
H24	2.231	-0.856	3.587	-0.2	-0.1	0.0
H25	0.031	-2.435	3.234	0.0	0.3	-0.4

## COC(=O)/C=C\C(=O)OO

Energy above the relaxed shape: 28.5 kcal/mol

atom	x (Å)	y (Å)	z (Å)	Fx (kcal/mol/Å)	Fy (kcal/mol/Å)	Fz (kcal/mol/Å)
C1	-0.607	2.440	0.851	-26.1	28.2	61.0
O2	-0.863	1.068	0.843	26.2	26.1	100.8
C3	-1.198	0.616	-0.245	-66.8	-72.1	-155.5
O4	-1.465	1.223	-1.290	14.6	-11.2	40.7
C5	-1.423	-0.918	-0.262	48.0	16.0	-1.2
C6	-0.402	-1.799	-0.381	-26.6	-13.5	27.2
C7	0.966	-1.360	-0.348	83.0	28.5	-11.6
O8	1.397	-0.201	-0.468	-19.9	-50.4	6.2
O9	1.944	-2.407	-0.243	-164.7	-16.8	7.9
O10	3.157	-1.985	-0.391	107.6	54.1	-11.0
H11	-0.255	2.706	1.835	-6.7	-7.0	13.4
H12	0.195	2.661	0.281	51.1	13.7	-58.7
H13	-1.463	3.062	0.639	-6.3	-4.8	-9.3
H14	-2.402	-1.317	-0.260	-21.5	1.2	1.5
H15	-0.610	-2.872	-0.260	5.9	13.0	-11.5
H16	3.059	-1.005	-0.465	2.2	-5.1	0.2